## Conformers, computed (isolated molecules, atoms numbered as in the SMILES, hydrogens last, ±0.1 kcal/mol)

### O=C(Nc1csnn1)N[C@@]12CCNC[C@H]1C[C@@H]1CCCCS[C@@H]1C2

{"conformer": "1", "shape": "O1-C2-N3-C4 176°; C2-N3-C4-C5 -175°; O1-C2-N9-C10 -1°; C2-N9-C10-C11 61°; N9 on C10 axial; C24 on C10 equatorial; C16 on C15 equatorial; N9 on C10 axial; C11 on C10 equatorial; C14 on C15 equatorial; C18 on C17 axial; S22 on C23 equatorial; hydrogen bond N9-H···N8 1.94 Å", "relative_energy_kcal_per_mol": 0.00}
{"conformer": "2", "shape": "O1-C2-N3-C4 5°; C2-N3-C4-C5 -6°; O1-C2-N9-C10 5°; C2-N9-C10-C11 60°; N9 on C10 axial; C24 on C10 equatorial; C16 on C15 equatorial; N9 on C10 axial; C11 on C10 equatorial; C14 on C15 equatorial; C18 on C17 axial; S22 on C23 equatorial", "relative_energy_kcal_per_mol": 0.76}
{"conformer": "3", "shape": "O1-C2-N3-C4 166°; C2-N3-C4-C5 -22°; O1-C2-N9-C10 8°; C2-N9-C10-C11 57°; N9 on C10 axial; C24 on C10 equatorial; C16 on C15 equatorial; N9 on C10 axial; C11 on C10 equatorial; C14 on C15 equatorial; C18 on C17 axial; S22 on C23 equatorial", "relative_energy_kcal_per_mol": 3.82}
{"conformer": "4", "shape": "O1-C2-N3-C4 2°; C2-N3-C4-C5 -2°; O1-C2-N9-C10 4°; C2-N9-C10-C11 60°; N9 on C10 axial; C24 on C10 equatorial; C16 on C15 equatorial; N9 on C10 axial; C11 on C10 equatorial; C14 on C15 equatorial; C18 on C17 axial; S22 on C23 equatorial", "relative_energy_kcal_per_mol": 4.49}
{"conformer": "5", "shape": "O1-C2-N3-C4 0°; C2-N3-C4-C5 -3°; O1-C2-N9-C10 14°; C2-N9-C10-C11 66°; hydrogen bond N9-H···N13 2.16 Å", "relative_energy_kcal_per_mol": 5.35}

### FCCSSCc1cccs1

{"conformer": "1", "shape": "F1-C2-C3-S4 66°; C2-C3-S4-S5 65°; C3-S4-S5-C6 89°; S4-S5-C6-C7 -59°; S5-C6-C7-C8 101°", "relative_energy_kcal_per_mol": 0.00}
{"conformer": "2", "shape": "F1-C2-C3-S4 180°; C2-C3-S4-S5 -70°; C3-S4-S5-C6 -89°; S4-S5-C6-C7 62°; S5-C6-C7-C8 74°", "relative_energy_kcal_per_mol": 0.30}
{"conformer": "3", "shape": "F1-C2-C3-S4 -175°; C2-C3-S4-S5 -82°; C3-S4-S5-C6 106°; S4-S5-C6-C7 -67°; S5-C6-C7-C8 104°", "relative_energy_kcal_per_mol": 0.75}
{"conformer": "4", "shape": "F1-C2-C3-S4 -69°; C2-C3-S4-S5 178°; C3-S4-S5-C6 -91°; S4-S5-C6-C7 58°; S5-C6-C7-C8 -97°", "relative_energy_kcal_per_mol": 1.14}
{"conformer": "5", "shape": "F1-C2-C3-S4 58°; C2-C3-S4-S5 54°; C3-S4-S5-C6 -92°; S4-S5-C6-C7 -57°; S5-C6-C7-C8 98°", "relative_energy_kcal_per_mol": 1.40}

### CSNC(=O)NOC(F)(F)F

{"conformer": "1", "shape": "C1-S2-N3-C4 76°; S2-N3-C4-O5 -2°; N3-C4-N6-O7 -28°; C4-N6-O7-C8 127°; N6-O7-C8-F9 -62°", "relative_energy_kcal_per_mol": 0.00}
{"conformer": "2", "shape": "C1-S2-N3-C4 83°; S2-N3-C4-O5 -178°; N3-C4-N6-O7 160°; C4-N6-O7-C8 117°; N6-O7-C8-F9 63°", "relative_energy_kcal_per_mol": 0.63}
{"conformer": "3", "shape": "C1-S2-N3-C4 -89°; S2-N3-C4-O5 169°; N3-C4-N6-O7 157°; C4-N6-O7-C8 116°; N6-O7-C8-F9 63°", "relative_energy_kcal_per_mol": 1.91}
{"conformer": "4", "shape": "C1-S2-N3-C4 69°; S2-N3-C4-O5 -155°; N3-C4-N6-O7 42°; C4-N6-O7-C8 -147°; N6-O7-C8-F9 178°", "relative_energy_kcal_per_mol": 3.92}

### C=CCO[C@@H](C=C)SC

{"conformer": "1", "shape": "C1-C2-C3-O4 -7°; C2-C3-O4-C5 -81°; C3-O4-C5-C6 161°; O4-C5-C6-C7 4°; O4-C5-S8-C9 -62°", "relative_energy_kcal_per_mol": 0.00}
{"conformer": "2", "shape": "C1-C2-C3-O4 -124°; C2-C3-O4-C5 -83°; C3-O4-C5-C6 164°; O4-C5-C6-C7 4°; O4-C5-S8-C9 -61°", "relative_energy_kcal_per_mol": 1.57}
{"conformer": "3", "shape": "C1-C2-C3-O4 122°; C2-C3-O4-C5 -67°; C3-O4-C5-C6 167°; O4-C5-C6-C7 -133°; O4-C5-S8-C9 164°", "relative_energy_kcal_per_mol": 1.93}
{"conformer": "4", "shape": "C1-C2-C3-O4 5°; C2-C3-O4-C5 82°; C3-O4-C5-C6 87°; O4-C5-C6-C7 9°; O4-C5-S8-C9 -61°", "relative_energy_kcal_per_mol": 2.00}
{"conformer": "5", "shape": "C1-C2-C3-O4 2°; C2-C3-O4-C5 -165°; C3-O4-C5-C6 -55°; O4-C5-C6-C7 -110°; O4-C5-S8-C9 54°", "relative_energy_kcal_per_mol": 2.73}

### CN[C@@H]1C[C@@H]2[C@H](OC(F)(F)F)[C@H](NN)[C@@H]21

{"conformer": "1", "shape": "C1-N2-C3-C4 -79°; C5-C6-O7-C8 160°; C6-O7-C8-F9 176°; C6-C12-N13-N14 175°; C12-N13-N14-H27 -39°", "relative_energy_kcal_per_mol": 0.00}
{"conformer": "2", "shape": "C1-N2-C3-C4 -178°; C5-C6-O7-C8 89°; C6-O7-C8-F9 65°; C6-C12-N13-N14 66°; C12-N13-N14-H27 153°; hydrogen bond N13-H···N2 2.20 Å", "relative_energy_kcal_per_mol": 0.67}
{"conformer": "3", "shape": "C1-N2-C3-C4 -78°; C5-C6-O7-C8 87°; C6-O7-C8-F9 -175°; C6-C12-N13-N14 65°; C12-N13-N14-H27 -39°; hydrogen bond N13-H···N2 2.21 Å", "relative_energy_kcal_per_mol": 1.68}
{"conformer": "4", "shape": "C1-N2-C3-C4 -78°; C5-C6-O7-C8 159°; C6-O7-C8-F9 56°; C6-C12-N13-N14 173°; C12-N13-N14-H27 80°", "relative_energy_kcal_per_mol": 2.79}
{"conformer": "5", "shape": "C1-N2-C3-C4 -151°; C5-C6-O7-C8 75°; C6-O7-C8-F9 -62°; C6-C12-N13-N14 178°; C12-N13-N14-H27 -34°; hydrogen bond N14-H···N2 2.15 Å", "relative_energy_kcal_per_mol": 3.14}

### Cc1c(F)coc1CCc1cccc(N)c1CC(N)=O

{"conformer": "1", "shape": "O6-C7-C8-C9 84°; C7-C8-C9-C10 66°; C8-C9-C10-C11 82°; C13-C14-N15-H32 13°; C14-C16-C17-C18 77°; hydrogen bond N15-H···O20 1.97 Å", "relative_energy_kcal_per_mol": 0.00}
{"conformer": "2", "shape": "O6-C7-C8-C9 -98°; C7-C8-C9-C10 -71°; C8-C9-C10-C11 -72°; C13-C14-N15-H32 10°; C14-C16-C17-C18 82°; hydrogen bond N15-H···O20 2.02 Å", "relative_energy_kcal_per_mol": 0.19}
{"conformer": "3", "shape": "O6-C7-C8-C9 92°; C7-C8-C9-C10 -51°; C8-C9-C10-C11 99°; C13-C14-N15-H32 -157°; C14-C16-C17-C18 -63°", "relative_energy_kcal_per_mol": 1.60}
{"conformer": "4", "shape": "O6-C7-C8-C9 61°; C7-C8-C9-C10 -159°; C8-C9-C10-C11 -99°; C13-C14-N15-H32 -138°; C14-C16-C17-C18 -83°; hydrogen bond N15-H···O20 2.06 Å", "relative_energy_kcal_per_mol": 1.70}